Calculated enthalpies of isomers (isolated molecules, 298.15 K)

**C8H13NO2 (±0.2 kcal/mol)**

isomer: relative enthalpy (kcal/mol)
- C=CO[C@@H](/C=C\CN)[C@H]1CO1: 0.5
- C=CO[C@@H](/C=C/CN)[C@H]1CO1: 0.0
- C=CO[C@@H](/C=C\CN)[C@@H]1CO1: 1.3
- C=CO[C@@H](/C=C/CN)[C@@H]1CO1: 0.2

**C8H15BrSi (±0.5 kcal/mol)**

- CC#C[C@@H](Br)C[Si](C)(C)C: 0.0
- C#CC[C@@H](Br)C[Si](C)(C)C: 1.8

**C15H23F2N3O2S (±0.3 kcal/mol)**

- C#CN1[C@@H]2NC[C@@H](S[C@@H]3CCOC3)C[C@@H]2C[C@H](C(F)F)[C@H]1NO: 1.5
- C#CN1[C@@H]2NC[C@@H](S[C@H]3CCOC3)C[C@@H]2C[C@@H](C(F)F)[C@@H]1NO: 5.8
- C#CN1[C@@H]2NC[C@H](S[C@@H]3CCOC3)C[C@@H]2C[C@@H](C(F)F)[C@@H]1NO: 0.0
- C#CN1[C@@H]2NC[C@@H](S[C@H]3CCOC3)C[C@@H]2C[C@H](C(F)F)[C@H]1NO: 4.4

**C14H19BrN4O2 (±0.9 kcal/mol)**

- CC(=O)Nc1c(COc2ncc[nH]2)[nH]c(Br)c1C(C)(C)C: 0.0
- CN(c1ccnc(Br)c1[N+](=O)[O-])[C@@H]1C[C@H]2CCNC[C@H]2C1: 85.2